Bonds broken and formed (computed, isolated molecules, 298.15 K, bond dissociation enthalpies in kcal/mol, ±0.5 kcal/mol)

CC(C(=O)O)C(F)F + hydrogen fluoride (F) -> CC(F)C(F)F + formic acid (O=CO)
Broken: C-C in CC(C(=O)O)C(F)F 90.8, F-H in hydrogen fluoride (F) 136.3
Formed: C-F in CC(F)C(F)F 112.9, C-H in formic acid (O=CO) 98.4
ΔH = 227.1 - 211.3 = 15.8 kcal/mol

CNCNC1CC1 + hydrogen sulfide (S) -> CNCS + aminocyclopropane (NC1CC1)
Broken: C-N in CNCNC1CC1 73.3, S-H in hydrogen sulfide (S) 90.9
Formed: C-S in CNCS 68.9, N-H in aminocyclopropane (NC1CC1) 95.8
ΔH = 164.2 - 164.7 = -0.5 kcal/mol